# Tautomers, computed (isolated molecules, 298.15 K, ±0.4 kcal/mol)

{"tautomer_a": "OC(O)=C1CCN(F)C1", "tautomer_b": "O=C(O)C1CCN(F)C1", "delta_h_a_to_b_kcal_per_mol": -25.0, "delta_g_a_to_b_kcal_per_mol": -24.5}